Reaction thermochemistry, computed (gas phase, 298.15 K, ±3 kJ/mol)

{"reaction": "C=Cc1nc2ccc(C(C)=O)cc2[nH]1 + Cl -> CC(=O)c1ccc2nc(CCCl)[nH]c2c1", "type": "addition of hydrogen chloride to the C=C bond", "reaction_enthalpy_kj_per_mol": -56.7, "gibbs_energy_of_reaction_kj_per_mol": -10.8}
{"reaction": "C=Cc1nc2ccc(C(C)=O)cc2[nH]1 + O -> C=Cc1nc2ccc(C(C)(O)O)cc2[nH]1", "type": "hydration of the carbonyl group", "reaction_enthalpy_kj_per_mol": -9.6, "gibbs_energy_of_reaction_kj_per_mol": 39.8}
{"reaction": "C#Cc1cc(C(F)(F)F)ccn1 + [H][H] -> C=Cc1cc(C(F)(F)F)ccn1", "type": "hydrogenation of the C#C bond to C=C", "reaction_enthalpy_kj_per_mol": -187.1, "gibbs_energy_of_reaction_kj_per_mol": -149.7}